# Bonds broken and formed (computed, gas phase, 298.15 K, bond dissociation enthalpies in kJ/mol, ±2 kJ/mol)

CC(C)(C)c1nnc[nH]1 + hydrogen chloride, Cl -> CC(C)(CCl)c1nnc[nH]1 + hydrogen, [H][H]; broken C-H in CC(C)(C)c1nnc[nH]1 426, Cl-H in hydrogen chloride, Cl 431; formed C-Cl in CC(C)(CCl)c1nnc[nH]1 361, H-H in hydrogen, [H][H] 435; ΔH 857 - 796 = 61 kJ/mol

CC(C)(C)n1cc(C(=O)n2cnnn2)nn1 + chlorine, ClCl -> CC(C)(C)n1cc(C(=O)n2nnnc2Cl)nn1 + hydrogen chloride, Cl; broken C-H in CC(C)(C)n1cc(C(=O)n2cnnn2)nn1 510, Cl-Cl in chlorine, ClCl 242; formed C-Cl in CC(C)(C)n1cc(C(=O)n2nnnc2Cl)nn1 408, H-Cl in hydrogen chloride, Cl 431; ΔH 752 - 839 = -87 kJ/mol